Enthalpies of isomers of C11H10Cl2O, calculated (isolated molecules, 298.15 K, from a machine-learned potential, ±3 kJ/mol):

isomer: ΔH relative to the lowest isomer listed (kJ/mol)
O=C1[C@H](Cl)CC[C@@H]1c1ccc(Cl)cc1: 0
O=C(/C=C/c1ccc(Cl)cc1)CCCl: 41
C=C[C@@H](Cl)O/C=C\c1ccc(Cl)cc1: 140
C=C[C@@H](O/C=C\Cl)c1ccc(Cl)cc1: 165